## Computed bond dissociation enthalpy by substituent (gas phase, 298.15 K, machine-learned potential, ±0.02 eV)

| substituent | molecule | product | bond dissociation enthalpy (eV) |
| --- | --- | --- | --- |
| 4-aminophenyl | COc1ccc(C=C=Cc2ccc(N)cc2)cc1 | COc1ccc([C]=C=Cc2ccc(N)cc2)cc1 + [H] | 3.467 |
| amino | COc1ccc(C=C=CN)cc1 | COc1ccc([C]=C=CN)cc1 + [H] | 3.572 |
| mercapto | COc1ccc(C=C=CS)cc1 | COc1ccc([C]=C=CS)cc1 + [H] | 3.591 |
| bromo | COc1ccc(C=C=CBr)cc1 | COc1ccc([C]=C=CBr)cc1 + [H] | 3.695 |
| cyclobutyl | COc1ccc(C=C=CC2CCC2)cc1 | COc1ccc([C]=C=CC2CCC2)cc1 + [H] | 3.708 |
| 2-oxopropyl | COc1ccc(C=C=CCC(C)=O)cc1 | COc1ccc([C]=C=CCC(C)=O)cc1 + [H] | 3.714 |
| H | C=C=Cc1ccc(OC)cc1 | C=C=[C]c1ccc(OC)cc1 + [H] | 3.727 |
| benzyl | COc1ccc(C=C=CCc2ccccc2)cc1 | COc1ccc([C]=C=CCc2ccccc2)cc1 + [H] | 3.741 |

| substituent | molecule | product | bond dissociation enthalpy (eV) |
| --- | --- | --- | --- |
| H | C=CC(CO)OC(C)=O | C=C[CH]CO + CC([O])=O | 3.316 |
| propynyl | C=CC(CO)OC(=O)CC#CC | C=C[CH]CO + CC#CCC([O])=O | 3.332 |
| ethyl | C=CC(CO)OC(=O)CCC | C=C[CH]CO + CCCC([O])=O | 3.344 |
| bromo | C=CC(CO)OC(=O)CBr | C=C[CH]CO + [O]C(=O)CBr | 3.370 |
| cyano | C=CC(CO)OC(=O)CC#N | C=C[CH]CO + N#CCC([O])=O | 3.445 |
| dihydroxyboryl | C=CC(CO)OC(=O)CB(O)O | C=C[CH]CO + [O]C(=O)CB(O)O | 3.479 |

| substituent | molecule | product | bond dissociation enthalpy (eV) |
| --- | --- | --- | --- |
| ethyl | CCC1=CCCC1c1ccc(OC)cc1 | CCC1=[C]CCC1c1ccc(OC)cc1 + [H] | 4.924 |
| H | COc1ccc(C2C=CCC2)cc1 | COc1ccc(C2C=[C]CC2)cc1 + [H] | 4.924 |
| fluoromethyl | COc1ccc(C2CCC=C2CF)cc1 | COc1ccc(C2CC[C]=C2CF)cc1 + [H] | 4.929 |
| methoxymethyl | COCC1=CCCC1c1ccc(OC)cc1 | COCC1=[C]CCC1c1ccc(OC)cc1 + [H] | 4.930 |
| dimethylamino | COc1ccc(C2CCC=C2N(C)C)cc1 | COc1ccc(C2CC[C]=C2N(C)C)cc1 + [H] | 4.957 |
| mercapto | COc1ccc(C2CCC=C2S)cc1 | COc1ccc(C2CC[C]=C2S)cc1 + [H] | 4.965 |
| fluoro | COc1ccc(C2CCC=C2F)cc1 | COc1ccc(C2CC[C]=C2F)cc1 + [H] | 5.040 |